Calculated enthalpies of homolysis (gas phase, 298.15 K, machine-learned potential, ±0.4 kcal/mol)

CC(=O)NCC(=O)CCl

bond: radicals formed | enthalpy of homolysis (kcal/mol)
C-C: [CH3] (methyl radical) + O=[C]NCC(=O)CCl | 89.2
C-N: C[C]=O (acetyl radical) + [NH]CC(=O)CCl | 97.1
C-N: CC([NH])=O + [CH2]C(=O)CCl | 89.8
C-C: [CH2]NC(C)=O + O=[C]CCl | 78.1
C-C: CC(=O)NC[C]=O + [CH2]Cl | 81.6
C-Cl: [CH2]C(=O)CNC(C)=O + [Cl] (chlorine atom) | 75.0
C-H: [CH2]C(=O)NCC(=O)CCl + [H] (hydrogen atom) | 98.5
N-H: CC(=O)[N]CC(=O)CCl + [H] (hydrogen atom) | 110.1
C-H: CC(=O)N[CH]C(=O)CCl + [H] (hydrogen atom) | 79.7
C-H: CC(=O)NCC(=O)[CH]Cl + [H] (hydrogen atom) | 89.0

CC(=O)O (acetic acid)

C-C: [CH3] (methyl radical) + O=[C]O | 93.8
C-O: C[C]=O (acetyl radical) + [OH] (hydroxyl radical) | 109.3
C-H: [CH2]C(=O)O + [H] (hydrogen atom) | 98.6
O-H: CC([O])=O + [H] (hydrogen atom) | 109.3